Relaxed molecules, calculated positions (Å). Atoms in the order of the SMILES, hydrogens last

CS[C@H]1C(=O)OC[C@H]1F

Angles: C1–S2–C3 102°, S2–C3–C4 116°, S2–C3–C8 119°, C4–C3–C8 103°, C3–C4–O5 129°, C3–C4–O6 109°, O5–C4–O6 123°, C4–O6–C7 111°, O6–C7–C8 106°, C3–C8–C7 102°, C3–C8–F9 110°, C7–C8–F9 109°

atom x y z
C1 1.936 0.884 -1.218
S2 1.894 -0.739 -0.433
C3 0.343 -0.692 0.461
C4 0.061 0.573 1.267
O5 0.837 1.314 1.785
O6 -1.283 0.754 1.334
C7 -1.970 -0.296 0.638
C8 -0.950 -0.896 -0.309
F9 -0.935 -0.156 -1.479
H10 1.140 0.992 -1.946
H11 2.899 0.928 -1.721
H12 1.890 1.665 -0.464
H13 0.420 -1.503 1.191
H14 -2.321 -1.034 1.360
H15 -2.812 0.139 0.109
H16 -1.149 -1.931 -0.574

COC(=O)[C@H](O)[C@@H](O)CCCO

Angles: C1–O2–C3 115°, O2–C3–O4 125°, O2–C3–C5 113°, O4–C3–C5 123°, C3–C5–O6 109°, C3–C5–C7 111°, O6–C5–C7 109°, C5–C7–O8 109°, C5–C7–C9 111°, O8–C7–C9 112°, C7–C9–C10 113°, C9–C10–C11 114°, C10–C11–O12 113°

C5 [C@H]: H16, O6, C7 anticlockwise seen from C3
C7 [C@@H]: H18, O8, C9 clockwise seen from C5

atom x y z
C1 -3.254 1.578 -1.544
O2 -1.905 1.352 -1.112
C3 -1.164 0.648 -1.958
O4 -1.546 0.229 -3.024
C5 0.250 0.438 -1.457
O6 0.949 -0.344 -2.399
C7 0.260 -0.275 -0.107
O8 -0.375 -1.536 -0.240
C9 1.677 -0.395 0.430
C10 1.761 -1.188 1.731
C11 0.856 -0.656 2.828
O12 1.036 0.734 3.070
H13 -3.758 0.630 -1.706
H14 -3.725 2.134 -0.742
H15 -3.259 2.152 -2.467
H16 0.719 1.420 -1.348
H17 0.352 -0.441 -3.154
H18 -0.354 0.301 0.585
H19 0.071 -1.987 -0.964
H20 2.063 0.614 0.587
H21 2.305 -0.866 -0.328
H22 1.494 -2.229 1.549
H23 2.797 -1.183 2.081
H24 -0.188 -0.771 2.546
H25 1.010 -1.228 3.747
H26 1.926 0.866 3.401

C=C(C)c1cccc(/C=C/C(F)F)c1

Angles: C1–C2–C3 121°, C1–C2–C4 122°, C3–C2–C4 118°, C2–C4–C5 121°, C2–C4–C14 121°, C5–C4–C14 118°, C4–C5–C6 121°, C5–C6–C7 120°, C6–C7–C8 120°, C7–C8–C9 119°, C7–C8–C14 119°, C9–C8–C14 122°, C8–C9–C10 127°, C9–C10–C11 121°, C10–C11–F12 110°, C10–C11–F13 111°, F12–C11–F13 106°, C4–C14–C8 122°

C9=C10 E: C8 and C11 on opposite sides

atom x y z
C1 1.443 -2.729 2.247
C2 0.633 -2.196 1.324
C3 -0.711 -2.803 1.037
C4 1.015 -0.983 0.565
C5 2.362 -0.666 0.335
C6 2.709 0.473 -0.375
C7 1.722 1.317 -0.872
C8 0.376 1.025 -0.660
C9 -0.636 1.947 -1.185
C10 -1.947 1.925 -0.928
C11 -2.866 2.925 -1.524
F12 -3.539 3.590 -0.545
F13 -3.815 2.309 -2.284
C14 0.039 -0.133 0.047
H15 1.155 -3.622 2.782
H16 2.392 -2.283 2.503
H17 -0.812 -3.761 1.542
H18 -1.519 -2.157 1.384
H19 -0.854 -2.953 -0.033
H20 3.134 -1.333 0.688
H21 3.751 0.698 -0.555
H22 1.995 2.203 -1.429
H23 -0.258 2.728 -1.838
H24 -2.409 1.197 -0.274
H25 -2.358 3.660 -2.146
H26 -1.004 -0.376 0.195

CO[C@](O)(COC(F)(F)F)C1CC1

Angles: C1–O2–C3 115°, O2–C3–O4 112°, O2–C3–C5 105°, O2–C3–C11 112°, O4–C3–C5 110°, O4–C3–C11 108°, C5–C3–C11 109°, C3–C5–O6 107°, C5–O6–C7 115°, O6–C7–F8 113°, O6–C7–F9 108°, O6–C7–F10 113°, F8–C7–F9 108°, F8–C7–F10 107°, F9–C7–F10 108°, C3–C11–C12 120°, C3–C11–C13 121°, C12–C11–C13 60°, C11–C12–C13 60°, C11–C13–C12 60°

atom x y z
C1 -1.537 1.563 1.427
O2 -1.242 0.989 0.163
C3 -0.089 0.185 0.133
O4 1.063 0.923 0.441
C5 -0.014 -0.339 -1.292
O6 0.286 0.785 -2.135
C7 0.339 0.517 -3.443
F8 -0.830 0.083 -3.924
F9 0.666 1.626 -4.082
F10 1.247 -0.422 -3.739
C11 -0.177 -0.978 1.090
C12 1.057 -1.771 1.420
C13 0.429 -0.893 2.461
H14 -2.336 2.277 1.254
H15 -0.669 2.079 1.836
H16 -1.873 0.807 2.137
H17 1.191 1.551 -0.276
H18 -0.969 -0.774 -1.579
H19 0.786 -1.072 -1.370
H20 -1.104 -1.526 0.998
H21 0.954 -2.840 1.517
H22 1.986 -1.426 0.992
H23 0.949 0.017 2.710
H24 -0.112 -1.363 3.268